Deprotonation enthalpies, calculated (gas phase, 298.15 K, ±0.4 kcal/mol):

**CC#CCOO**

ion formed: atom; deprotonation enthalpy (kcal/mol)
- CC#CCO[O-]: O; 368.6

**C1CNC2CNCC2C1**

- C1C[N-]C2CNCC2C1: N; 383.8
- C1CNC2C[N-]CC2C1: N; 387.3

**C#CCC(O)CCl**

- C#CCC([O-])CCl: O; 361.4
- [C-]#CCC(O)CCl: C; 366.8

**CCCCS**

- CCCC[S-]: S; 354.3